**Conformers, computed (isolated molecules, atoms numbered as in the SMILES, hydrogens last, ±0.1 kcal/mol)**

O=C(C[N+](=O)[O-])c1cccc(C2CC2)c1

{"conformer": "1", "shape": "O1-C2-C3-N4 127°; C2-C3-N4-O5 -50°; O1-C2-C7-C8 -14°; C10-C11-C12-C13 -147°", "relative_energy_kcal_per_mol": 0.00}
{"conformer": "2", "shape": "O1-C2-C3-N4 -1°; C2-C3-N4-O5 89°; O1-C2-C7-C8 -179°; C10-C11-C12-C13 34°", "relative_energy_kcal_per_mol": 0.18}
{"conformer": "3", "shape": "O1-C2-C3-N4 -125°; C2-C3-N4-O5 -137°; O1-C2-C7-C8 -166°; C10-C11-C12-C13 36°", "relative_energy_kcal_per_mol": 0.44}
{"conformer": "4", "shape": "O1-C2-C3-N4 126°; C2-C3-N4-O5 -45°; O1-C2-C7-C8 -13°; C10-C11-C12-C13 36°", "relative_energy_kcal_per_mol": 0.45}
{"conformer": "5", "shape": "O1-C2-C3-N4 -128°; C2-C3-N4-O5 50°; O1-C2-C7-C8 15°; C10-C11-C12-C13 149°", "relative_energy_kcal_per_mol": 0.90}

COC(=O)[C@@H](Cl)c1nnc(OC)s1

{"conformer": "1", "shape": "C1-O2-C3-O4 2°; O2-C3-C5-Cl6 93°; C3-C5-C7-N8 135°; N9-C10-O11-C12 -1°", "relative_energy_kcal_per_mol": 0.00}
{"conformer": "2", "shape": "C1-O2-C3-O4 -1°; O2-C3-C5-Cl6 -66°; C3-C5-C7-N8 124°; N9-C10-O11-C12 0°", "relative_energy_kcal_per_mol": 0.84}

C1C[C@@H]2CC[C@@H]3SCC[C@@]23CS1

{"conformer": "1", "shape": "C4 on C3 axial; C9 on C10 axial; C6 on C10 equatorial", "relative_energy_kcal_per_mol": 0.00}
{"conformer": "2", "shape": "differs in other angles", "relative_energy_kcal_per_mol": 3.12}

C1C[C@@H]2CC[C@@H]3SCC[C@]23CS1

{"conformer": "1", "shape": "C4 on C3 equatorial; C9 on C10 axial; C6 on C10 equatorial", "relative_energy_kcal_per_mol": 0.00}
{"conformer": "2", "shape": "C4 on C3 equatorial; C9 on C10 axial; C6 on C10 equatorial", "relative_energy_kcal_per_mol": 1.00}
{"conformer": "3", "shape": "differs in other angles", "relative_energy_kcal_per_mol": 5.50}
{"conformer": "4", "shape": "differs in other angles", "relative_energy_kcal_per_mol": 6.94}